Calculated reaction thermochemistry (isolated molecules, 298.15 K, ±0.6 kcal/mol)

reaction: heat of reaction (kcal/mol) | ΔG (kcal/mol)
CCN(C)C=CCF + Cl → CCN(C)CC(Cl)CF: -7.7 | 3.3
CCN(C)C=CCF + [H][H] → CCN(C)CCCF: -23.1 | -14.0
CCN(C)C=CCF + ClCl → CC(Cl)N(C)C=CCF + Cl: -33.9 | -33.1
CCN(C)C=CCF + Br → CCN(C)C(Br)CCF: -16.5 | -6.0
CCN(C)C=CCF + Cl → CCN(C)C(Cl)CCF: -15.0 | -4.1
CCN(C)C=CCF + O → CCN(C)CC(O)CF: -5.9 | 5.8
CCN(C)C=CCF + C → C=CN(C)CC + CCF: 3.9 | 2.3
CCN(C)C=CCF + O → CCN(C)C(O)CCF: -8.9 | 2.9
FC(F)(F)n1ccnn1 + ClCl → FC(F)(F)n1cc(Cl)nn1 + Cl: -24.8 | -24.2
FC(F)(F)n1ccnn1 + O[N+](=O)[O-] → O=[N+]([O-])c1cn(C(F)(F)F)nn1 + O: -21.5 | -20.1
FC(F)(F)n1ccnn1 + O[N+](=O)[O-] → O=[N+]([O-])c1cnnn1C(F)(F)F + O: -15.4 | -13.5
FC(F)(F)n1ccnn1 + ClCl → FC(F)(F)n1nncc1Cl + Cl: -21.9 | -21.2
CCN=C(COC)OC + ClCl → COCC(=NC(C)Cl)OC + Cl: -32.3 | -31.7
CCN=C(COC)OC + ClCl → CCN=C(OC)C(Cl)OC + Cl: -30.8 | -30.4
CCN=C(COC)OC + C → CCN=COC + CCOC: 3.3 | 0.7
CCN=C(COC)OC + [H][H] → CCNC(COC)OC: -14.6 | -6.6
NCSCCl + ClCl → NCSC(Cl)Cl + Cl: -24.1 | -23.3
NCSCCl + OO → NCS(=O)CCl + O: -50.0 | -48.6
NCSCCl + ClCl → NC(Cl)SCCl + Cl: -31.3 | -30.6
NCSCCl + O → NCSCO + Cl: 2.4 | 3.9
C#CCC1C=C1CCO + C → C#C + CCC1C=C1CCO: 8.6 | 8.3
C#CCC1C=C1CCO + Cl → C#CCC1C(Cl)C1CCO: -35.5 | -24.2
C#CCC1C=C1CCO → C#CCC1C=C1C=C + O: 6.6 | -4.9
C#CCC1C=C1CCO + [H][H] → C=CCC1C=C1CCO: -38.8 | -30.3
C#CCC1C=C1CCO + ClCl → C#CCC1(Cl)C=C1CCO + Cl: -35.0 | -34.4
C#CCC1C=C1CCO + [H][H] → C#CCC1CC1CCO: -51.9 | -42.4
C#CCC1C=C1CCO + BrBr → C#CCC1C(Br)C1(Br)CCO: -48.3 | -36.0
C#CCC1C=C1CCO + Cl → C#CCC1CC1(Cl)CCO: -37.7 | -25.9